## Heats of reaction (calculated, isolated molecules, 298.15 K, ±0.8 kcal/mol)

{"reaction": "CC(=O)OCNC(=O)COP(=O)(O)O + C = CC(=O)NCOC(C)=O + COP(=O)(O)O", "heat_of_reaction_kcal_per_mol": 6.7, "delta_g_kcal_per_mol": 0.5}
{"reaction": "CC(=O)OCNC(=O)COP(=O)(O)O + ClCl = O=C(COP(=O)(O)O)NCOC(=O)CCl + Cl", "heat_of_reaction_kcal_per_mol": -24.8, "delta_g_kcal_per_mol": -23.3}
{"reaction": "CC(=O)OCNC(=O)COP(=O)(O)O + O = CC(=O)OCN + O=C(O)COP(=O)(O)O", "heat_of_reaction_kcal_per_mol": 6.5, "delta_g_kcal_per_mol": 3.0}
{"reaction": "CC(=O)OCNC(=O)COP(=O)(O)O + ClCl = CC(=O)OCNC(=O)C(Cl)OP(=O)(O)O + Cl", "heat_of_reaction_kcal_per_mol": -26.8, "delta_g_kcal_per_mol": -26.7}
{"reaction": "CC(=O)OCNC(=O)COP(=O)(O)O + O = CC(=O)OCNC(=O)CO + O=P(O)(O)O", "heat_of_reaction_kcal_per_mol": 3.8, "delta_g_kcal_per_mol": 0.0}
{"reaction": "CC(=O)OCNC(=O)COP(=O)(O)O + C = CC(=O)OCNC=O + CCOP(=O)(O)O", "heat_of_reaction_kcal_per_mol": 9.8, "delta_g_kcal_per_mol": 4.4}
{"reaction": "CC(=O)OCNC(=O)COP(=O)(O)O + O = CC(=O)O + O=C(COP(=O)(O)O)NCO", "heat_of_reaction_kcal_per_mol": 4.3, "delta_g_kcal_per_mol": 1.0}
{"reaction": "CC(=O)OCNC(=O)COS(=O)(=O)O + ClCl = CC(=O)OC(Cl)NC(=O)COS(=O)(=O)O + Cl", "heat_of_reaction_kcal_per_mol": -24.7, "delta_g_kcal_per_mol": -24.3}
{"reaction": "CC(=O)OCNC(=O)COS(=O)(=O)O + O = CC(=O)O + O=C(COS(=O)(=O)O)NCO", "heat_of_reaction_kcal_per_mol": 3.5, "delta_g_kcal_per_mol": 1.5}
{"reaction": "CC(=O)OCNC(=O)COS(=O)(=O)O + ClCl = O=C(COS(=O)(=O)O)NCOC(=O)CCl + Cl", "heat_of_reaction_kcal_per_mol": -21.5, "delta_g_kcal_per_mol": -20.2}
{"reaction": "CC(=O)OCNC(=O)COS(=O)(=O)O + C = CC(=O)OCNC=O + CCOS(=O)(=O)O", "heat_of_reaction_kcal_per_mol": 9.8, "delta_g_kcal_per_mol": 5.6}
{"reaction": "CC(=O)OCNC(=O)COS(=O)(=O)O + O = CC(=O)OCNC(=O)CO + O=S(=O)(O)O", "heat_of_reaction_kcal_per_mol": 6.3, "delta_g_kcal_per_mol": 3.4}
{"reaction": "CC(=O)OCNC(=O)COS(=O)(=O)O + O = CC(=O)OCN + O=C(O)COS(=O)(=O)O", "heat_of_reaction_kcal_per_mol": 7.3, "delta_g_kcal_per_mol": 4.8}